Acidities, calculated (gas phase, 298.15 K, from a machine-learned potential, ±1.8 kJ/mol)

CS(=O)(=O)CC=[N+]=[N-]

ion formed	atom	deprotonation enthalpy (kJ/mol)
CS(=O)(=O)[CH-]C=[N+]=[N-]	C	1490.0
[CH2-]S(=O)(=O)CC=[N+]=[N-]	C	1511.2

[N-]=[N+]=CCB(O)O

ion formed	atom	deprotonation enthalpy (kJ/mol)
[N-]=[N+]=CCB([O-])O	O	1462.1

[N-]=[N+]=CCC=O

ion formed	atom	deprotonation enthalpy (kJ/mol)
[N-]=[N+]=C[CH-]C=O	C	1457.2

[N-]=[N+]=CC[N+](=O)[O-]

ion formed	atom	deprotonation enthalpy (kJ/mol)
[N-]=[N+]=C[CH-][N+](=O)[O-]	C	1438.0

C#CCC(N)C#N

ion formed	atom	deprotonation enthalpy (kJ/mol)
[C-]#CCC(N)C#N	C	1531.9
C#CC[C-](N)C#N	C	1554.2
C#CCC([NH-])C#N	N	1563.3

C#CCC(N)CC

ion formed	atom	deprotonation enthalpy (kJ/mol)
[C-]#CCC(N)CC	C	1575.2
C#CCC([NH-])CC	N	1631.5

C#CCC(N)CC#C

ion formed	atom	deprotonation enthalpy (kJ/mol)
[C-]#CCC(N)CC#C	C	1561.6
C#CCC([NH-])CC#C	N	1613.4